Reaction energies (calculated, gas phase, 298.15 K, ±0.7 kcal/mol):

| reaction | heat of reaction (kcal/mol) |
| --- | --- |
| COCOC(=O)C=C[SiH3] + C → C=C[SiH3] + COCOC(C)=O | 5.9 |
| COCOC(=O)C=C[SiH3] + Br → COCOC(=O)C(Br)C[SiH3] | -13.0 |
| COC(=O)c1cccc(S(=O)(=O)NC[N+](=O)[O-])c1 + O → CO + O=C(O)c1cccc(S(=O)(=O)NC[N+](=O)[O-])c1 | 5.4 |
| COC(=O)c1cccc(S(=O)(=O)NC[N+](=O)[O-])c1 + O[N+](=O)[O-] → COC(=O)c1ccc([N+](=O)[O-])c(S(=O)(=O)NC[N+](=O)[O-])c1 + O | -23.5 |
| C#CC1CCCC(C)N1 + C → C#C + CC1CCCC(C)N1 | 4.9 |
| C#CC1CCCC(C)N1 + ClCl → C#CC1CC(Cl)CC(C)N1 + Cl | -31.1 |
| CC(=O)SCc1ccc(C(F)(F)F)cc1 + ClCl → CC(=O)SCc1ccc(C(F)(F)F)cc1Cl + Cl | -29.3 |
| CC(=O)SCc1ccc(C(F)(F)F)cc1 + C → CC(=O)SCc1ccc(C)cc1 + FC(F)F | 5.6 |